**Isomers, computed (isolated molecules, 298.15 K)**

C12H22FN3O4S (±1.3 kJ/mol):

isomer: relative enthalpy (kJ/mol)
- CC(=O)[C@]1(/C=C/N(C)CF)CN(CN)C[C@@]1(O)S(C)(=O)=O: 0.0
- CC(=O)[C@]1(/C=C/N(C)CF)CN(CN)C[C@]1(O)S(C)(=O)=O: 16.9
- CC(=O)[C@]1(/C=C\N(C)CF)CN(CN)C[C@@]1(O)S(C)(=O)=O: 26.6
- CC(=O)[C@]1(/C=C\N(C)CF)CN(CN)C[C@]1(O)S(C)(=O)=O: 28.4

C13H16O2 (±3 kJ/mol):

- CC(C)C/C=C/c1cccc(C(=O)O)c1: 0.0
- CCc1cccc(/C=C/COC(C)=O)c1: 44.8
- C=CCOC(=O)c1cccc(C(C)C)c1: 57.9